## Bond dissociation enthalpy by substituent, calculated (gas phase, 298.15 K, ±2 kJ/mol)

substituent: molecule | product | bond dissociation enthalpy (kJ/mol)
isopropyl: CC(=O)C[SiH2]CC(C)C | CC(=O)C[SiH2] + [CH2]C(C)C | 370.1
4-(trifluoromethyl)phenyl: CC(=O)C[SiH2]Cc1ccc(C(F)(F)F)cc1 | CC(=O)C[SiH2] + [CH2]c1ccc(C(F)(F)F)cc1 | 332.7
fluoromethyl: CC(=O)C[SiH2]CCF | CC(=O)C[SiH2] + [CH2]CF | 377.1
ethyl: CCC[SiH2]CC(C)=O | [CH2]CC + CC(=O)C[SiH2] | 366.8
2-furyl: CC(=O)C[SiH2]Cc1ccco1 | CC(=O)C[SiH2] + [CH2]c1ccco1 | 315.2
H: C[SiH2]CC(C)=O | [CH3] + CC(=O)C[SiH2] | 381.3
4-aminophenyl: CC(=O)C[SiH2]Cc1ccc(N)cc1 | CC(=O)C[SiH2] + [CH2]c1ccc(N)cc1 | 325.7

difluoromethyl: O=C(CCO)CC(F)F | O=C([CH]C(F)F)CCO + [H] | 402.4
ethyl: CCCC(=O)CCO | CC[CH]C(=O)CCO + [H] | 384.2
cyano: N#CCC(=O)CCO | N#C[CH]C(=O)CCO + [H] | 373.5
H: CC(=O)CCO | [CH2]C(=O)CCO + [H] | 403.2
methoxy: COCC(=O)CCO | CO[CH]C(=O)CCO + [H] | 349.8
acetyl: CC(=O)CC(=O)CCO | CC(=O)[CH]C(=O)CCO + [H] | 384.3
carbamoyl: NC(=O)CC(=O)CCO | NC(=O)[CH]C(=O)CCO + [H] | 390.7
vinyl: C=CCC(=O)CCO | C=C[CH]C(=O)CCO + [H] | 346.5